Molecules relaxed and distorted, computed positions (Å). Atoms in the order of the SMILES, hydrogens last

## COC(=O)/C=C\C=C\C(F)F

6.985 eV higher:
atom x y z
C1 1.397 -3.458 1.463
O2 0.545 -2.446 1.699
C3 0.083 -1.646 0.801
O4 0.970 -1.269 -0.250
C5 -0.779 -0.238 1.358
C6 -0.971 0.671 0.638
C7 -0.494 1.310 -0.508
C8 -0.774 2.411 -1.013
C9 -0.222 2.940 -2.137
F10 0.180 4.239 -2.110
F11 0.942 2.364 -2.544
H12 2.438 -3.053 1.387
H13 0.997 -3.752 0.477
H14 1.356 -4.319 2.027
H15 -1.281 -0.937 2.113
H16 -1.840 1.171 1.064
H17 0.435 0.655 -0.840
H18 -1.593 2.972 -0.793
H19 -1.014 3.021 -2.868

Relaxed:
atom x y z
C1 1.289 -3.513 1.366
O2 0.322 -2.516 1.709
C3 0.251 -1.491 0.842
O4 0.940 -1.416 -0.148
C5 -0.774 -0.525 1.288
C6 -1.054 0.639 0.677
C7 -0.413 1.183 -0.506
C8 -0.802 2.360 -1.013
C9 -0.188 2.977 -2.222
F10 0.172 4.263 -1.942
F11 0.931 2.318 -2.603
H12 2.282 -3.074 1.315
H13 1.048 -3.955 0.402
H14 1.236 -4.254 2.154
H15 -1.320 -0.808 2.176
H16 -1.836 1.249 1.115
H17 0.386 0.622 -0.965
H18 -1.607 2.931 -0.566
H19 -0.862 3.012 -3.079

## C=CCOOC

0.280 eV higher:
atom x y z
C1 0.451 -1.718 1.022
C2 0.828 -1.036 0.013
C3 1.316 0.325 0.081
O4 0.571 1.267 -0.619
O5 -0.676 1.422 0.179
C6 -1.695 1.074 -0.731
H7 0.100 -2.772 0.995
H8 0.542 -1.338 2.050
H9 0.738 -1.471 -0.993
H10 1.459 0.683 1.136
H11 2.321 0.444 -0.402
H12 -2.612 1.275 -0.179
H13 -1.729 1.738 -1.586
H14 -1.625 0.041 -1.013

Relaxed:
atom x y z
C1 0.459 -1.745 1.071
C2 0.821 -1.035 0.005
C3 1.355 0.357 0.092
O4 0.561 1.301 -0.614
O5 -0.664 1.439 0.158
C6 -1.709 1.090 -0.723
H7 0.088 -2.756 0.980
H8 0.529 -1.326 2.067
H9 0.737 -1.459 -0.989
H10 1.461 0.672 1.132
H11 2.324 0.437 -0.403
H12 -2.621 1.251 -0.151
H13 -1.705 1.732 -1.604
H14 -1.637 0.044 -1.022

## CC[C@H](O)/C=C\C(=O)P(C)C

Relaxed:
atom x y z
C1 2.772 -2.859 0.864
C2 2.215 -1.811 -0.087
C3 1.892 -0.497 0.633
O4 0.931 -0.666 1.647
C5 1.565 0.562 -0.385
C6 0.384 0.941 -0.901
C7 -0.957 0.385 -0.623
O8 -1.154 -0.692 -0.076
P9 -2.370 1.378 -1.294
C10 -3.723 0.613 -0.336
C11 -2.095 2.928 -0.338
H12 3.722 -2.528 1.286
H13 2.083 -3.035 1.686
H14 2.944 -3.802 0.347
H15 1.295 -2.165 -0.558
H16 2.927 -1.611 -0.891
H17 2.793 -0.165 1.155
H18 0.108 -0.926 1.208
H19 2.437 1.078 -0.774
H20 0.392 1.746 -1.627
H21 -3.492 0.573 0.727
H22 -4.633 1.191 -0.494
H23 -3.890 -0.399 -0.696
H24 -1.191 3.428 -0.679
H25 -2.019 2.739 0.732
H26 -2.937 3.594 -0.523

4.300 eV higher:
atom x y z
C1 2.862 -2.820 0.809
C2 2.270 -1.844 -0.017
C3 1.974 -0.550 0.729
O4 0.975 -0.709 1.610
C5 1.658 0.550 -0.481
C6 0.418 1.026 -0.841
C7 -0.986 0.423 -0.515
O8 -1.220 -0.629 -0.035
P9 -2.472 1.400 -1.285
C10 -3.739 0.563 -0.328
C11 -2.121 2.958 -0.184
H12 3.656 -2.514 1.219
H13 2.160 -3.193 1.620
H14 2.938 -3.872 0.282
H15 1.413 -2.255 -0.631
H16 3.031 -1.609 -0.921
H17 2.823 -0.162 1.209
H18 0.072 -0.880 1.111
H19 2.405 1.064 -0.741
H20 0.355 1.760 -1.561
H21 -3.457 0.506 0.670
H22 -4.577 1.149 -0.441
H23 -3.828 -0.272 -0.748
H24 -1.146 3.474 -0.745
H25 -2.132 2.673 0.763
H26 -3.001 3.698 -0.624

## NC[C@H]1C(=O)N[C@@H]1c1ccco1

4.596 eV higher:
atom x y z
N1 0.074 -0.753 -3.131
C2 0.161 0.532 -2.329
C3 -0.457 0.798 -0.954
C4 -1.950 0.165 -1.025
O5 -2.894 0.642 -1.738
N6 -1.701 -0.632 -0.142
C7 -0.252 -0.517 0.042
C8 0.380 -0.240 1.347
C9 1.398 -0.953 2.245
C10 1.492 -0.097 3.269
C11 0.463 0.859 3.318
O12 -0.203 0.778 2.050
H13 0.733 -0.818 -3.734
H14 -0.928 -0.713 -3.302
H15 -0.024 1.549 -2.933
H16 1.343 0.626 -2.101
H17 -0.201 1.725 -0.395
H18 -2.275 -1.323 0.294
H19 0.133 -1.223 -0.564
H20 1.843 -1.750 1.724
H21 2.180 -0.255 3.959
H22 0.304 1.695 3.897

Relaxed:
atom x y z
N1 -0.031 -0.644 -2.962
C2 0.287 0.615 -2.294
C3 -0.417 0.683 -0.956
C4 -1.892 0.254 -0.987
O5 -2.857 0.559 -1.642
N6 -1.682 -0.689 -0.022
C7 -0.221 -0.517 0.017
C8 0.367 -0.248 1.345
C9 1.358 -0.854 2.048
C10 1.497 -0.116 3.268
C11 0.579 0.877 3.207
O12 -0.120 0.817 2.042
H13 0.564 -0.776 -3.768
H14 -0.984 -0.618 -3.304
H15 0.006 1.500 -2.873
H16 1.366 0.659 -2.135
H17 -0.274 1.645 -0.469
H18 -2.260 -1.462 0.265
H19 0.311 -1.337 -0.465
H20 1.916 -1.718 1.733
H21 2.183 -0.301 4.076
H22 0.304 1.670 3.878

## CC(=O)/C=C/C=C\C=C/c1ccc(C)cc1

Relaxed:
atom x y z
C1 -2.417 -1.437 5.210
C2 -3.363 -2.077 4.223
O3 -4.374 -2.643 4.598
C4 -3.054 -2.011 2.783
C5 -1.963 -1.415 2.265
C6 -1.692 -1.372 0.846
C7 -0.613 -0.798 0.265
C8 0.497 -0.186 0.966
C9 1.504 0.509 0.396
C10 1.644 0.889 -1.014
C11 2.914 0.891 -1.597
C12 3.091 1.238 -2.931
C13 2.007 1.615 -3.722
C14 2.187 1.974 -5.170
C15 0.743 1.648 -3.131
C16 0.561 1.295 -1.802
H17 -1.428 -1.887 5.138
H18 -2.810 -1.583 6.211
H19 -2.313 -0.371 5.008
H20 -3.782 -2.490 2.140
H21 -1.258 -0.939 2.934
H22 -2.430 -1.840 0.206
H23 -0.549 -0.829 -0.814
H24 0.561 -0.346 2.034
H25 2.322 0.811 1.040
H26 3.771 0.605 -1.000
H27 4.083 1.221 -3.359
H28 1.758 1.208 -5.814
H29 1.692 2.916 -5.406
H30 3.241 2.071 -5.422
H31 -0.109 1.967 -3.719
H32 -0.424 1.365 -1.361

9.843 eV higher:
atom x y z
C1 -2.352 -1.272 5.158
C2 -3.352 -2.128 4.142
O3 -4.289 -2.499 4.564
C4 -2.967 -1.959 2.757
C5 -1.964 -1.436 2.222
C6 -1.683 -1.334 0.975
C7 -0.519 -0.804 0.316
C8 0.449 -0.227 1.088
C9 1.526 0.480 0.310
C10 1.679 0.816 -0.997
C11 2.976 0.821 -1.580
C12 3.017 1.283 -2.806
C13 1.944 1.582 -3.845
C14 2.056 1.926 -5.176
C15 0.764 1.619 -3.115
C16 0.609 1.450 -1.843
H17 -1.490 -2.007 5.072
H18 -2.836 -1.544 6.166
H19 -2.476 -0.376 5.137
H20 -3.757 -2.488 2.196
H21 -1.215 -0.945 2.860
H22 -2.426 -1.818 0.223
H23 -0.530 -0.794 -0.919
H24 0.476 -0.339 2.040
H25 2.354 0.879 1.043
H26 3.639 0.569 -1.021
H27 4.049 1.329 -3.424
H28 1.786 1.201 -5.699
H29 1.653 2.847 -5.390
H30 3.122 2.006 -5.495
H31 -0.061 1.955 -3.622
H32 -0.595 1.370 -1.307

## COC(CCCl)(OC)c1ccc([N+](=O)[O-])cc1

2.142 eV higher:
atom x y z
C1 3.232 -0.599 -0.164
O2 1.923 -0.414 0.354
C3 0.914 -0.282 -0.617
C4 1.181 0.878 -1.578
C5 1.372 2.191 -0.852
Cl6 1.764 3.486 -2.017
O7 0.843 -1.417 -1.446
C8 0.613 -2.639 -0.758
C9 -0.388 -0.069 0.139
C10 -1.587 -0.156 -0.573
C11 -2.802 0.057 0.059
C12 -3.030 0.343 1.266
N13 -4.078 0.590 2.091
O14 -4.047 0.873 3.280
O15 -5.097 0.484 1.426
C16 -1.626 0.453 2.145
C17 -0.415 0.234 1.498
H18 3.246 -1.367 -0.937
H19 3.636 0.329 -0.574
H20 3.846 -0.913 0.674
H21 0.340 0.952 -2.267
H22 2.061 0.641 -2.174
H23 2.191 2.146 -0.141
H24 0.471 2.501 -0.330
H25 0.646 -3.418 -1.514
H26 1.383 -2.820 -0.009
H27 -0.364 -2.644 -0.273
H28 -1.564 -0.409 -1.624
H29 -3.738 -0.010 -0.471
H30 -1.671 0.689 3.196
H31 0.512 0.292 2.046

Relaxed:
atom x y z
C1 3.232 -0.599 -0.164
O2 1.923 -0.414 0.354
C3 0.914 -0.282 -0.617
C4 1.181 0.878 -1.578
C5 1.372 2.191 -0.852
Cl6 1.764 3.486 -2.017
O7 0.843 -1.417 -1.446
C8 0.613 -2.639 -0.758
C9 -0.388 -0.069 0.139
C10 -1.587 -0.156 -0.573
C11 -2.802 0.057 0.059
C12 -2.796 0.361 1.412
N13 -4.078 0.590 2.091
O14 -4.047 0.873 3.280
O15 -5.097 0.484 1.426
C16 -1.626 0.453 2.145
C17 -0.415 0.234 1.498
H18 3.246 -1.367 -0.937
H19 3.636 0.329 -0.574
H20 3.846 -0.913 0.674
H21 0.340 0.952 -2.267
H22 2.061 0.641 -2.174
H23 2.191 2.146 -0.141
H24 0.471 2.501 -0.330
H25 0.646 -3.418 -1.514
H26 1.383 -2.820 -0.009
H27 -0.364 -2.644 -0.273
H28 -1.564 -0.409 -1.624
H29 -3.738 -0.010 -0.471
H30 -1.671 0.689 3.196
H31 0.512 0.292 2.046